Calculated enthalpies of isomers (isolated molecules, 298.15 K, machine-learned potential, ±1 kcal/mol)

**C15H19N5O3S**

isomer: relative enthalpy (kcal/mol)
- CC(=O)N(C#N)[C@H]1C[C@](Cc2ccccc2)(C(N)=O)N[C@](O)(S)N1: 0.0
- CNc1ncc(S(N)(=O)=O)cc1NC(=O)C(C)(C)c1cccnc1: 8.7
- CO[C@]1(C(=O)Nc2ccncn2)CCS[C@@H]([C@H](O)n2ccnc2)C1: 15.2
- O=C(N[C@H]1CCCOC1)[C@](O)(c1nc[nH]n1)[C@@H]1CCc2ncsc21: 17.0
- COC(=O)[C@H]1CC[C@H](CSc2ncnc3nnc(CCO)nc23)C1: 37.9
- CCc1c(C(=O)N(c2ccnnn2)C(C)C)cccc1S(N)(=O)=O: 54.0
- CS(=O)(=O)[C@H]1c2[nH]ccc2C[C@H](/C=N\O)[C@@H]1NCc1ccnnc1: 86.6

**C18H21N3O2S**

- O=C(N[C@]12CSCC[C@@H]1[C@@H](CO)CN2)c1ccc2ccccc2n1: 0.0
- O=Cc1cscc1C[C@]1(NC(=O)c2ccccn2)CCCCCN1: 17.4
- O=C(Nc1cnc2c(n1)CCC2)c1cc2c(o1)CC[C@H](S)CCC2: 17.4
- COc1ccccc1SC[C@H]1CC[C@@H](C(=O)Nc2cnccn2)C1: 22.6
- CN(c1ccccc1C#C[C@H]1OC[C@H]2OCN[C@@H]12)[C@]12CCN[C@H]1S2: 94.8